Electron affinities of radicals (computed, gas phase, 298.15 K, from a machine-learned potential, ±0.03 eV)

radical,anion,electron affinity (eV)
CC(=O)NCP(C)CNc1cc(F)ccc1N[O],CC(=O)NCP(C)CNc1cc(F)ccc1N[O-],1.266
CC(=O)NCP(C)CNc1cc(F)ccc1[N]O,CC(=O)NCP(C)CNc1cc(F)ccc1[N-]O,1.858
O=C([CH]c1cccs1)OCc1ccccc1,O=C([CH-]c1cccs1)OCc1ccccc1,2.030
[O]CCOC(=O)NCCl,O=C(NCCl)OCC[O-],2.415
CC(=O)NCP(C)C[N]c1cc(F)ccc1NO,CC(=O)NCP(C)C[N-]c1cc(F)ccc1NO,2.500
[CH2]C(=O)NCP(C)CNc1cc(F)ccc1NO,[CH2-]C(=O)NCP(C)CNc1cc(F)ccc1NO,2.570
[O]c1ccccc1CO,[O-]c1ccccc1CO,2.657
O=C([N]CCl)OCCO,O=C([N-]CCl)OCCO,3.619
CC(=O)[N]CP(C)CNc1cc(F)ccc1NO,CC(=O)[N-]CP(C)CNc1cc(F)ccc1NO,3.710
[C]#CCCB[SiH3],[C-]#CCCB[SiH3],3.939